Conformers (computed, isolated molecules, atoms numbered as in the SMILES, hydrogens last, from a machine-learned potential, ±0.4 kJ/mol)

C[S@](=O)C(=O)CCC(=O)B(O)O:

| conformer | shape | energy above the lowest (kJ/mol) |
| --- | --- | --- |
| 1 | C1-S2-C4-O5 -69°; S2-C4-C6-C7 -159°; C4-C6-C7-C8 64°; C6-C7-C8-O9 1°; C7-C8-B10-O11 -1°; hydrogen bond O12-H···O9 2.30 Å | 0.00 |
| 2 | C1-S2-C4-O5 -62°; S2-C4-C6-C7 81°; C4-C6-C7-C8 -68°; C6-C7-C8-O9 112°; C7-C8-B10-O11 -5° | 8.29 |
| 3 | C1-S2-C4-O5 -62°; S2-C4-C6-C7 177°; C4-C6-C7-C8 173°; C6-C7-C8-O9 111°; C7-C8-B10-O11 180°; hydrogen bond O11-H···O9 2.28 Å | 14.25 |

C[S@](=O)C(=O)CCC(=O)C(F)(F)F:

| conformer | shape | energy above the lowest (kJ/mol) |
| --- | --- | --- |
| 1 | C1-S2-C4-O5 -69°; S2-C4-C6-C7 -161°; C4-C6-C7-C8 65°; C6-C7-C8-O9 2°; C7-C8-C10-F11 -58° | 0.00 |
| 2 | C1-S2-C4-O5 -53°; S2-C4-C6-C7 174°; C4-C6-C7-C8 -68°; C6-C7-C8-O9 -8°; C7-C8-C10-F11 -179° | 4.74 |
| 3 | C1-S2-C4-O5 -53°; S2-C4-C6-C7 175°; C4-C6-C7-C8 -67°; C6-C7-C8-O9 -13°; C7-C8-C10-F11 -66° | 4.74 |
| 4 | C1-S2-C4-O5 -56°; S2-C4-C6-C7 -178°; C4-C6-C7-C8 -175°; C6-C7-C8-O9 2°; C7-C8-C10-F11 60° | 10.02 |

C[S@](=O)C(=O)CCC(=O)CC(=O)O:

| conformer | shape | energy above the lowest (kJ/mol) |
| --- | --- | --- |
| 1 | C1-S2-C4-O5 -69°; S2-C4-C6-C7 -158°; C4-C6-C7-C8 65°; C6-C7-C8-O9 -2°; C7-C8-C10-C11 -75° | 0.00 |
| 2 | C1-S2-C4-O5 -70°; S2-C4-C6-C7 -161°; C4-C6-C7-C8 63°; C6-C7-C8-O9 8°; C7-C8-C10-C11 -58° | 0.45 |
| 3 | C1-S2-C4-O5 -70°; S2-C4-C6-C7 -166°; C4-C6-C7-C8 62°; C6-C7-C8-O9 13°; C7-C8-C10-C11 -156°; hydrogen bond O13-H···O9 1.77 Å | 2.52 |
| 4 | C1-S2-C4-O5 -71°; S2-C4-C6-C7 -161°; C4-C6-C7-C8 63°; C6-C7-C8-O9 8°; C7-C8-C10-C11 -170° | 3.17 |

C[S@](=O)C(=O)CCC(=O)Cl:

| conformer | shape | energy above the lowest (kJ/mol) |
| --- | --- | --- |
| 1 | C1-S2-C4-O5 -69°; S2-C4-C6-C7 -161°; C4-C6-C7-C8 66°; C6-C7-C8-O9 1° | 0.00 |
| 2 | C1-S2-C4-O5 -53°; S2-C4-C6-C7 174°; C4-C6-C7-C8 -69°; C6-C7-C8-O9 -6° | 4.72 |
| 3 | C1-S2-C4-O5 -53°; S2-C4-C6-C7 -52°; C4-C6-C7-C8 -44°; C6-C7-C8-O9 7° | 7.48 |
| 4 | C1-S2-C4-O5 -65°; S2-C4-C6-C7 -175°; C4-C6-C7-C8 55°; C6-C7-C8-O9 -145° | 8.02 |
| 5 | C1-S2-C4-O5 -56°; S2-C4-C6-C7 -178°; C4-C6-C7-C8 -176°; C6-C7-C8-O9 2° | 9.06 |

C[S@](=O)C(=O)CCC(=O)S:

| conformer | shape | energy above the lowest (kJ/mol) |
| --- | --- | --- |
| 1 | C1-S2-C4-O5 -70°; S2-C4-C6-C7 -159°; C4-C6-C7-C8 66°; C6-C7-C8-O9 0°; C7-C8-S10-H18 -180° | 0.00 |
| 2 | C1-S2-C4-O5 -70°; S2-C4-C6-C7 -157°; C4-C6-C7-C8 66°; C6-C7-C8-O9 0°; C7-C8-S10-H18 1° | 3.12 |
| 3 | C1-S2-C4-O5 -54°; S2-C4-C6-C7 175°; C4-C6-C7-C8 -68°; C6-C7-C8-O9 -16°; C7-C8-S10-H18 176° | 5.80 |
| 4 | C1-S2-C4-O5 -52°; S2-C4-C6-C7 170°; C4-C6-C7-C8 -68°; C6-C7-C8-O9 -7°; C7-C8-S10-H18 178° | 5.86 |
| 5 | C1-S2-C4-O5 -56°; S2-C4-C6-C7 -60°; C4-C6-C7-C8 -49°; C6-C7-C8-O9 30°; C7-C8-S10-H18 -175° | 6.12 |